# Vibrations, computed (isolated molecules, harmonic)

## NCCC(=O)/C=C\CBr, C6H10BrNO

Harmonic vibrations (cm^-1): 23, 36, 55, 123, 174, 195, 251, 287, 314, 376, 407, 505, 565, 623, 704, 761, 843, 878, 902, 918, 942, 1009, 1048, 1060, 1094, 1124, 1170, 1204, 1229, 1230, 1276, 1354, 1392, 1431, 1445, 1449, 1492, 1508, 1657, 1676, 1743, 3010, 3029, 3076, 3089, 3112, 3158, 3178, 3217, 3511, 3596
Zero-point energy: 4.243 eV
Entropy at 298.15 K (vibrations below 60 cm^-1 counted as 60): 434.2 J/(mol K)
Rotational constants (GHz): 3.410, 0.348, 0.339

## NCCC(=O)/C=C\CC(=O)O, C7H11NO3

Harmonic vibrations (cm^-1): 40, 54, 90, 104, 158, 180, 188, 268, 291, 324, 354, 415, 468, 512, 568, 609, 702, 707, 782, 841, 849, 872, 905, 912, 945, 969, 1014, 1046, 1066, 1105, 1123, 1174, 1207, 1233, 1260, 1304, 1308, 1355, 1395, 1429, 1433, 1443, 1451, 1491, 1508, 1653, 1666, 1720, 1837, 3014, 3030, 3078, 3079, 3094, 3147, 3167, 3186, 3508, 3515, 3600
Zero-point energy: 4.944 eV
Entropy at 298.15 K (vibrations below 60 cm^-1 counted as 60): 443.8 J/(mol K)
Rotational constants (GHz): 2.504, 0.526, 0.481

## NCCC(=O)/C=C\CC(F)(F)F, C7H10F3NO

Harmonic vibrations (cm^-1): 11, 44, 62, 81, 110, 147, 182, 227, 288, 310, 326, 362, 402, 413, 516, 535, 561, 576, 652, 701, 717, 834, 875, 890, 915, 928, 946, 1006, 1057, 1064, 1098, 1124, 1128, 1191, 1206, 1228, 1260, 1289, 1299, 1354, 1389, 1397, 1431, 1444, 1446, 1465, 1508, 1657, 1676, 1743, 3009, 3029, 3075, 3083, 3089, 3130, 3167, 3187, 3510, 3595
Zero-point energy: 4.646 eV
Entropy at 298.15 K (vibrations below 60 cm^-1 counted as 60): 469.9 J/(mol K)
Rotational constants (GHz): 2.468, 0.327, 0.312